Conformers of Fc1ccc(CN=C=S)cc1, calculated (isolated molecules, atoms numbered as in the SMILES, hydrogens last, ±0.4 kJ/mol)

| conformer | shape | relative energy (kJ/mol) |
| --- | --- | --- |
| 1 | C4-C5-C6-N7 75°; C5-C6-N7-C8 -18° | 0.00 |
| 2 | C4-C5-C6-N7 90°; C5-C6-N7-C8 -180° | 4.50 |